Distorted molecules: calculated positions (bohr), relaxed positions (bohr), forces (hartree/bohr, ±0.00018) and work on the way back, half of force times distance (hartree); atoms in the order of the SMILES, hydrogens last

# C#CC[C@H]1C=C[C@@H](COC)C=C1

C1: at (3.588, -0.511, -8.515); relaxed (3.589, -0.568, -8.553); force (0.0433, 0.0497, -0.1111); work (0.0007)
C2: at (2.892, -1.458, -6.688); relaxed (2.851, -1.459, -6.591); force (-0.0509, -0.0634, 0.1191); work (0.0069)
C3: at (1.888, -2.565, -4.336); relaxed (1.884, -2.495, -4.221); force (0.0211, -0.0061, 0.0342); work (0.0017)
C4: at (-0.743, -1.496, -3.533); relaxed (-0.696, -1.358, -3.465); force (0.0576, 0.0631, 0.0568); work (0.0076)
C5: at (-1.667, -2.630, -1.177); relaxed (-1.706, -2.703, -1.187); force (0.0204, -0.0916, -0.1031); work (0.0035)
C6: at (-2.104, -1.569, 0.881); relaxed (-2.296, -1.565, 0.981); force (-0.0637, -0.0015, 0.1576); work (0.0140)
C7: at (-1.938, 1.119, 1.509); relaxed (-2.014, 1.218, 1.421); force (-0.0462, 0.0352, -0.0386); work (0.0052)
C8: at (-0.266, 1.670, 3.664); relaxed (-0.255, 1.728, 3.645); force (-0.0277, 0.0002, 0.0221); work (-0.0004)
O9: at (-1.298, 0.659, 5.924); relaxed (-1.361, 0.736, 5.855); force (0.0039, 0.0093, -0.0139); work (0.0007)
C10: at (0.462, 1.078, 7.901); relaxed (0.240, 1.018, 7.960); force (-0.1197, -0.0933, 0.0218); work (0.0167)
C11: at (-1.038, 2.503, -0.830); relaxed (-1.076, 2.574, -0.882); force (-0.0100, -0.0164, 0.0316); work (-0.0012)
C12: at (-0.634, 1.407, -2.991); relaxed (-0.490, 1.436, -3.050); force (0.0276, -0.0332, -0.0641); work (0.0034)
H13: at (4.293, 0.101, -10.287); relaxed (4.261, 0.203, -10.279); force (-0.0003, 0.0041, 0.0008); work (0.0002)
H14: at (3.370, -2.269, -2.734); relaxed (3.238, -2.136, -2.707); force (-0.0269, 0.0009, -0.0255); work (0.0015)
H15: at (1.724, -4.680, -4.361); relaxed (1.697, -4.540, -4.401); force (0.0013, 0.0175, -0.0104); work (0.0014)
H16: at (-1.884, -1.719, -5.035); relaxed (-1.970, -1.696, -5.065); force (-0.0468, -0.0143, -0.0513); work (0.0026)
H17: at (-1.861, -4.690, -1.406); relaxed (-1.948, -4.732, -1.355); force (-0.0043, 0.0067, 0.0098); work (0.0003)
H18: at (-3.015, -2.805, 2.630); relaxed (-2.998, -2.669, 2.554); force (0.0292, 0.0294, -0.0472); work (0.0040)
H19: at (-3.985, 1.977, 1.801); relaxed (-3.854, 1.999, 1.964); force (0.0374, -0.0204, 0.0047); work (0.0026)
H20: at (1.483, 0.812, 3.279); relaxed (1.587, 0.839, 3.299); force (0.0315, -0.0089, -0.0032); work (0.0015)
H21: at (-0.083, 3.669, 3.929); relaxed (0.049, 3.769, 3.858); force (0.0069, 0.0162, -0.0023); work (0.0013)
H22: at (-0.604, 0.097, 9.488); relaxed (-0.749, 0.256, 9.591); force (0.0207, 0.0132, -0.0092); work (-0.0009)
H23: at (0.617, 2.845, 8.380); relaxed (0.681, 3.011, 8.303); force (0.0190, 0.1028, 0.0193); work (0.0084)
H24: at (1.973, 0.039, 7.544); relaxed (2.010, -0.015, 7.694); force (0.0793, -0.0351, -0.0127); work (0.0015)
H25: at (-0.838, 4.448, -0.679); relaxed (-0.865, 4.606, -0.731); force (0.0042, 0.0355, 0.0027); work (0.0027)
H26: at (0.061, 2.464, -4.651); relaxed (0.191, 2.545, -4.630); force (-0.0070, 0.0005, 0.0121); work (-0.0003)

Sum of the work: 0.0857 hartree. Energy above the relaxed shape: 0.0853 hartree

# O=[N+]([O-])[C@@H]1COCO1

O1: at (2.296, 3.294, -0.832); relaxed (2.354, 3.384, -1.017); force (-0.0129, 0.0691, -0.0593); work (0.0082)
N2: at (2.807, 1.619, 0.503); relaxed (2.772, 1.682, 0.468); force (-0.0649, -0.0245, 0.0159); work (0.0001)
O3: at (4.818, 1.041, 1.204); relaxed (4.844, 0.974, 1.194); force (0.0735, -0.0317, 0.0300); work (0.0019)
C4: at (0.545, 0.116, 1.416); relaxed (0.553, 0.147, 1.461); force (-0.0248, 0.0159, -0.0097); work (-0.0001)
C5: at (0.077, -2.213, -0.256); relaxed (0.253, -2.193, -0.261); force (0.0855, -0.0068, 0.0206); work (0.0074)
O6: at (-2.314, -1.959, -0.957); relaxed (-2.290, -2.033, -1.063); force (-0.0345, -0.0731, -0.0298); work (0.0039)
C7: at (-2.822, 0.446, -0.988); relaxed (-2.877, 0.542, -0.971); force (-0.0900, 0.0663, 0.0185); work (0.0058)
O8: at (-1.756, 1.496, 1.132); relaxed (-1.679, 1.451, 1.261); force (0.0502, -0.0043, 0.0445); work (0.0049)
H9: at (0.943, -0.191, 3.327); relaxed (1.024, -0.238, 3.415); force (0.0022, -0.0077, 0.0284); work (0.0015)
H10: at (1.526, -2.179, -1.762); relaxed (1.557, -2.095, -1.855); force (-0.0106, 0.0014, -0.0055); work (0.0002)
H11: at (0.513, -3.919, 0.800); relaxed (0.519, -3.956, 0.751); force (-0.0116, -0.0039, 0.0003); work (0.0000)
H12: at (-4.905, 0.798, -0.790); relaxed (-4.902, 0.782, -0.777); force (0.0152, -0.0100, -0.0038); work (0.0001)
H13: at (-2.243, 1.611, -2.443); relaxed (-2.123, 1.550, -2.608); force (0.0226, 0.0092, -0.0500); work (0.0052)

Sum of the work: 0.0391 hartree. Energy above the relaxed shape: 0.0377 hartree

# N#Cc1ccc(C(=O)CCC(=O)[SiH3])cc1

N1: at (10.217, 1.596, -6.376); relaxed (10.374, 1.652, -6.363); force (0.2151, 0.0368, -0.1241); work (0.0171)
C2: at (8.424, 1.332, -5.465); relaxed (8.549, 1.268, -5.216); force (-0.2062, -0.0443, 0.1523); work (0.0075)
C3: at (6.374, 0.767, -3.753); relaxed (6.287, 0.786, -3.799); force (-0.0849, 0.0172, -0.1351); work (0.0070)
C4: at (3.668, 0.708, -5.212); relaxed (3.955, 0.793, -5.025); force (0.1173, -0.0457, 0.3412); work (0.0468)
C5: at (1.875, 0.332, -3.585); relaxed (1.772, 0.321, -3.652); force (-0.1115, -0.0189, -0.0191); work (0.0065)
C6: at (1.945, -0.156, -0.981); relaxed (1.905, -0.156, -1.063); force (-0.0844, -0.0172, -0.0396); work (0.0033)
C7: at (-0.503, -0.811, 0.476); relaxed (-0.402, -0.668, 0.484); force (0.0388, 0.0459, 0.0407); work (0.0054)
O8: at (-0.216, -0.941, 2.784); relaxed (-0.229, -0.986, 2.752); force (-0.0122, -0.0135, -0.0168); work (0.0007)
C9: at (-3.046, -0.760, -0.686); relaxed (-2.946, -0.770, -0.814); force (0.0401, 0.0187, -0.1250); work (0.0099)
C10: at (-5.100, -1.389, 1.001); relaxed (-5.003, -1.377, 1.091); force (0.0531, -0.0377, -0.0259); work (0.0012)
C11: at (-5.087, 0.597, 2.701); relaxed (-5.235, 0.725, 3.036); force (-0.0473, 0.0990, 0.1519); work (0.0353)
O12: at (-5.250, 2.960, 2.472); relaxed (-5.089, 2.925, 2.372); force (0.0125, -0.0547, -0.0292); work (0.0034)
Si13: at (-5.614, -0.056, 6.569); relaxed (-5.744, 0.057, 6.561); force (-0.0814, 0.0145, -0.0675); work (0.0064)
C14: at (4.141, -0.255, 0.086); relaxed (4.249, -0.153, 0.148); force (0.0238, 0.0063, 0.0755); work (0.0039)
C15: at (6.236, 0.320, -1.356); relaxed (6.438, 0.313, -1.205); force (0.1162, -0.0232, 0.1105); work (0.0202)
H16: at (3.797, 1.033, -6.779); relaxed (3.865, 1.168, -7.030); force (0.0066, 0.0607, -0.3149); work (0.0438)
H17: at (-0.046, 0.156, -4.450); relaxed (-0.029, 0.336, -4.611); force (0.0136, 0.0063, 0.0082); work (0.0000)
H18: at (-3.428, 1.178, -1.724); relaxed (-3.309, 1.067, -1.682); force (0.0147, -0.0342, 0.0219); work (0.0032)
H19: at (-2.603, -2.102, -2.382); relaxed (-2.883, -2.164, -2.332); force (-0.0240, 0.0149, 0.0228); work (0.0035)
H20: at (-6.809, -1.675, 0.157); relaxed (-6.830, -1.529, 0.141); force (-0.0466, -0.0067, -0.0249); work (0.0002)
H21: at (-4.333, -3.076, 1.783); relaxed (-4.630, -3.171, 2.030); force (-0.0141, -0.0178, 0.0231); work (0.0058)
H22: at (-3.755, 1.171, 7.726); relaxed (-3.632, 1.212, 7.948); force (0.0524, 0.0320, 0.0353); work (0.0078)
H23: at (-8.360, 1.257, 7.248); relaxed (-8.153, 1.240, 7.305); force (0.0375, -0.0168, -0.0096); work (0.0038)
H24: at (-5.866, -2.642, 7.116); relaxed (-5.851, -2.688, 7.048); force (0.0013, -0.0290, 0.0092); work (0.0004)
H25: at (4.057, -0.450, 2.204); relaxed (4.312, -0.519, 2.155); force (0.0163, -0.0041, -0.0257); work (0.0028)
H26: at (8.193, 0.120, -0.141); relaxed (8.257, 0.318, -0.282); force (-0.0469, 0.0114, -0.0353); work (0.0021)

Sum of the work: 0.2479 hartree. Energy above the relaxed shape: 0.2384 hartree

# CN(C)c1cc([N+](=O)[O-])n[nH]1

C1: at (0.290, 0.368, 4.693); relaxed (0.287, 0.359, 4.610); force (0.0142, -0.0201, -0.0661); work (0.0028)
N2: at (-1.145, 0.731, 2.249); relaxed (-1.139, 0.689, 2.289); force (-0.0040, -0.0108, 0.0278); work (0.0008)
C3: at (-3.648, -0.605, 2.254); relaxed (-3.571, -0.579, 2.254); force (0.0364, 0.0198, 0.0324); work (0.0017)
C4: at (0.240, 0.454, 0.046); relaxed (0.211, 0.464, 0.074); force (-0.0138, -0.0024, 0.0023); work (0.0002)
C5: at (-0.546, -0.216, -2.357); relaxed (-0.542, -0.208, -2.339); force (0.0202, 0.0057, 0.0055); work (0.0001)
C6: at (1.709, 0.086, -3.764); relaxed (1.686, 0.063, -3.752); force (-0.0444, -0.0170, -0.0057); work (0.0007)
N7: at (1.895, -0.445, -6.383); relaxed (1.923, -0.415, -6.435); force (0.0208, 0.0149, -0.0152); work (0.0009)
O8: at (-0.052, -1.048, -7.466); relaxed (-0.004, -1.131, -7.505); force (0.0007, -0.0049, -0.0045); work (0.0003)
O9: at (3.986, -0.101, -7.346); relaxed (3.968, -0.086, -7.436); force (-0.0138, -0.0084, -0.0042); work (0.0003)
N10: at (3.643, 0.799, -2.503); relaxed (3.668, 0.791, -2.442); force (0.0337, 0.0092, 0.0122); work (0.0008)
N11: at (2.747, 1.002, -0.161); relaxed (2.718, 1.019, -0.088); force (0.0108, 0.0131, 0.0419); work (0.0015)
H12: at (1.135, -1.562, 4.753); relaxed (1.142, -1.521, 4.762); force (-0.0035, 0.0122, 0.0024); work (0.0002)
H13: at (1.738, 1.787, 4.717); relaxed (1.765, 1.784, 4.758); force (0.0082, 0.0049, 0.0068); work (0.0002)
H14: at (-0.952, 0.613, 6.171); relaxed (-0.982, 0.640, 6.198); force (-0.0259, 0.0069, 0.0319); work (0.0009)
H15: at (-4.629, 0.056, 0.696); relaxed (-4.674, 0.089, 0.655); force (-0.0233, 0.0110, -0.0299); work (0.0013)
H16: at (-3.366, -2.598, 2.108); relaxed (-3.385, -2.638, 2.122); force (-0.0014, -0.0172, 0.0016); work (0.0004)
H17: at (-4.684, -0.079, 4.002); relaxed (-4.584, -0.105, 3.976); force (0.0090, -0.0051, -0.0123); work (0.0007)
H18: at (-2.342, -0.799, -3.008); relaxed (-2.364, -0.793, -3.000); force (-0.0096, -0.0030, -0.0037); work (0.0001)
H19: at (3.909, 1.630, 1.288); relaxed (3.879, 1.580, 1.298); force (-0.0142, -0.0089, -0.0234); work (0.0003)

Sum of the work: 0.0141 hartree. Energy above the relaxed shape: 0.0141 hartree